**Calculated heats of reaction (gas phase, 298.15 K, ±2 to 4 kJ/mol)**

| reaction | type | heat of reaction (kJ/mol) |
| --- | --- | --- |
| Fc1ccc(C(Br)CCc2cccs2)cc1 + ClCl → Fc1ccc(C(Cl)(Br)CCc2cccs2)cc1 + Cl | chlorination of a saturated carbon | -104 |
| Fc1ccc(C(Br)CCc2cccs2)cc1 + C → CCC(Br)c1ccc(F)cc1 + Cc1cccs1 | exchange of groups with methane | 18 |
| Fc1ccc(C(Br)CCc2cccs2)cc1 + ClCl → Fc1ccc(C(Br)C(Cl)Cc2cccs2)cc1 + Cl | chlorination of a saturated carbon | -119 |
| Fc1ccc(C(Br)CCc2cccs2)cc1 + O[N+](=O)[O-] → O=[N+]([O-])c1ccsc1CCC(Br)c1ccc(F)cc1 + O | nitration of the aromatic ring with nitric acid | -124 |
| Fc1ccc(C(Br)CCc2cccs2)cc1 + N → NC(CCc1cccs1)c1ccc(F)cc1 + Br | exchange of bromine for amino | 19 |
| Fc1ccc(C(Br)CCc2cccs2)cc1 + ClCl → Fc1ccc(C(Br)CCc2cc(Cl)cs2)cc1 + Cl | chlorination of the aromatic ring | -116 |
| Fc1ccc(C(Br)CCc2cccs2)cc1 + O[N+](=O)[O-] → O=[N+]([O-])c1cc(F)ccc1C(Br)CCc1cccs1 + O | nitration of the aromatic ring with nitric acid | -107 |
| Fc1ccc(C(Br)CCc2cccs2)cc1 + ClCl → Fc1ccc(C(Br)CCc2ccc(Cl)s2)cc1 + Cl | chlorination of the aromatic ring | -106 |
| N#CC(Br)CCC1CO1 → N#CC=CCC1CO1 + Br | loss of hydrogen bromide | 47 |
| N#CC(Br)CCC1CO1 + O → NC(=O)C(Br)CCC1CO1 | addition of water to the C≡N bond | -89 |
| N#CC(Br)CCC1CO1 + O → N#CC(Br)CCC(O)CO | opening of the epoxide with water | -93 |
| N#CC(Br)CCC1CO1 + N → N#CC(N)CCC1CO1 + Br | exchange of bromine for amino | 4 |
| N#CC(Br)CCC1CO1 + ClCl → N#CC(Br)CC(Cl)C1CO1 + Cl | chlorination of a saturated carbon | -116 |
| N#CC(Br)CCC1CO1 + Cl → N#CC(Cl)CCC1CO1 + Br | exchange of bromine for chlorine | 10 |
| N#CC(Br)CCC1CO1 + C → CC1CO1 + CCC(Br)C#N | exchange of groups with methane | 13 |
| N#CC(Br)CCC1CO1 + ClCl → N#CC(Cl)(Br)CCC1CO1 + Cl | chlorination of a saturated carbon | -90 |
| N#CCC(Br)CCC1CC1 → N#CC=CCCC1CC1 + Br | loss of hydrogen bromide | 66 |
| N#CCC(Br)CCC1CC1 + ClCl → N#CCC(Br)CCC1(Cl)CC1 + Cl | chlorination of a saturated carbon | -128 |
| N#CCC(Br)CCC1CC1 + [H][H] → CCCCCC(Br)CC#N | opening of the three-membered ring with hydrogen | -147 |
| N#CCC(Br)CCC1CC1 + N → N#CCC(N)CCC1CC1 + Br | exchange of bromine for amino | 16 |
| N#CCC(Br)CCC1CC1 + C → C#N + CCC(Br)CCC1CC1 | exchange of groups with methane | 36 |
| N#CCC(Br)CCC1CC1 + O → NC(=O)CC(Br)CCC1CC1 | addition of water to the C≡N bond | -74 |
| N#CCC(Br)CCC1CC1 → N#CCC=CCC1CC1 + Br | loss of hydrogen bromide | 72 |
| N#CCC(Br)CCC1CC1 + Cl → N#CCC(Cl)CCC1CC1 + Br | exchange of bromine for chlorine | 9 |
| N#CCCC(Br)CCl → C=C(Br)CCC#N + Cl | loss of hydrogen chloride | 63 |
| N#CCCC(Br)CCl + C → CC(Br)CCC#N + CCl | exchange of groups with methane | 12 |
| N#CCCC(Br)CCl + O → N#CCCC(Br)CO + Cl | exchange of chlorine for hydroxyl | 20 |
| N#CCCC(Br)CCl → N#CCC=CCCl + Br | loss of hydrogen bromide | 77 |
| N#CCCC(Br)CCl + C → C#N + CCCC(Br)CCl | exchange of groups with methane | 39 |
| N#CCCC(Br)CCl + O → NC(=O)CCC(Br)CCl | addition of water to the C≡N bond | -75 |
| N#CCCC(Br)CCl + N → N#CCCC(N)CCl + Br | exchange of bromine for amino | 11 |
| N#CCCC(Br)CCl + Cl → N#CCCC(Cl)CCl + Br | exchange of bromine for chlorine | 9 |
| N#Cc1ccc(CCC(Br)C(N)=O)cc1 + O → NC(=O)c1ccc(CCC(Br)C(N)=O)cc1 | addition of water to the C≡N bond | -73 |
| N#Cc1ccc(CCC(Br)C(N)=O)cc1 + C → CC(Br)CCc1ccc(C#N)cc1 + NC=O | exchange of groups with methane | 25 |
| N#Cc1ccc(CCC(Br)C(N)=O)cc1 + Cl → N#Cc1ccc(CCC(Cl)C(N)=O)cc1 + Br | exchange of bromine for chlorine | 7 |
| N#Cc1ccc(CCC(Br)C(N)=O)cc1 + ClCl → N#Cc1ccc(CCC(Br)C(N)=O)c(Cl)c1 + Cl | chlorination of the aromatic ring | -122 |
| N#Cc1ccc(CCC(Br)C(N)=O)cc1 + O[N+](=O)[O-] → N#Cc1ccc(CCC(Br)C(N)=O)c([N+](=O)[O-])c1 + O | nitration of the aromatic ring with nitric acid | -109 |
| N#Cc1ccc(CCC(Br)C(N)=O)cc1 + O → N + N#Cc1ccc(CCC(Br)C(=O)O)cc1 | hydrolysis of the C(=O)-N bond | 15 |
| N#Cc1ccc(CCC(Br)C(N)=O)cc1 + C → CCCc1ccc(C#N)cc1 + NC(=O)CBr | exchange of groups with methane | 25 |
| N#Cc1ccc(CCC(Br)C(N)=O)cc1 + ClCl → N#Cc1ccc(CC(Cl)C(Br)C(N)=O)cc1 + Cl | chlorination of a saturated carbon | -121 |
| N#Cc1ccc(CCC(Br)C=O)cc1 + ClCl → N#Cc1ccc(CCC(Br)C=O)cc1Cl + Cl | chlorination of the aromatic ring | -114 |
| N#Cc1ccc(CCC(Br)C=O)cc1 + ClCl → N#Cc1ccc(C(Cl)CC(Br)C=O)cc1 + Cl | chlorination of a saturated carbon | -119 |
| N#Cc1ccc(CCC(Br)C=O)cc1 + O[N+](=O)[O-] → N#Cc1ccc(CCC(Br)C=O)c([N+](=O)[O-])c1 + O | nitration of the aromatic ring with nitric acid | -103 |
| N#Cc1ccc(CCC(Br)C=O)cc1 + O[N+](=O)[O-] → N#Cc1ccc(CCC(Br)C=O)cc1[N+](=O)[O-] + O | nitration of the aromatic ring with nitric acid | -97 |
| N#Cc1ccc(CCC(Br)C=O)cc1 → N#Cc1ccc(CC=CC=O)cc1 + Br | loss of hydrogen bromide | 58 |
| N#Cc1ccc(CCC(Br)C=O)cc1 + NO → N#Cc1ccc(CCC(Br)C=NO)cc1 + O | oxime formation | -56 |
| N#Cc1ccc(CCC(Br)C=O)cc1 + C#N → N#Cc1ccc(CCC(Br)C(O)C#N)cc1 | addition of hydrogen cyanide to the carbonyl group | -60 |
| N#Cc1ccc(CCC(Br)C=O)cc1 + OO → N#Cc1ccc(CCC(Br)C(=O)O)cc1 + O | oxidation of the C(=O)-H group with hydrogen peroxide | -361 |
| NC(=O)C(Br)CCc1ccco1 → NC(=O)C=CCc1ccco1 + Br | loss of hydrogen bromide | 66 |
| NC(=O)C(Br)CCc1ccco1 + O[N+](=O)[O-] → NC(=O)C(Br)CCc1cc([N+](=O)[O-])co1 + O | nitration of the aromatic ring with nitric acid | -115 |
| NC(=O)C(Br)CCc1ccco1 + C → CC(Br)C(N)=O + CCc1ccco1 | exchange of groups with methane | 16 |
| NC(=O)C(Br)CCc1ccco1 + ClCl → NC(=O)C(Br)CCc1cc(Cl)co1 + Cl | chlorination of the aromatic ring | -107 |
| NC(=O)C(Br)CCc1ccco1 + O[N+](=O)[O-] → NC(=O)C(Br)CCc1ccc([N+](=O)[O-])o1 + O | nitration of the aromatic ring with nitric acid | -110 |
| NC(=O)C(Br)CCc1ccco1 + ClCl → NC(=O)C(Br)CCc1occc1Cl + Cl | chlorination of the aromatic ring | -111 |
| NC(=O)C(Br)CCc1ccco1 + O → N + O=C(O)C(Br)CCc1ccco1 | hydrolysis of the C(=O)-N bond | 13 |
| NC(=O)C(Br)CCc1ccco1 + C → BrCCCc1ccco1 + CC(N)=O | exchange of groups with methane | 13 |
| NCC(Br)CCCl + O → NCC(Br)CCO + Cl | exchange of chlorine for hydroxyl | 24 |
| NCC(Br)CCCl + N → NCC(N)CCCl + Br | exchange of bromine for amino | 20 |
| NCC(Br)CCCl + ClCl → NCC(Br)CC(Cl)Cl + Cl | chlorination of a saturated carbon | -113 |
| NCC(Br)CCCl → NCC=CCCl + Br | loss of hydrogen bromide | 83 |
| NCC(Br)CCCl + C → CCC(Br)CN + CCl | exchange of groups with methane | 20 |
| NCC(Br)CCCl → NC=CCCCl + Br | loss of hydrogen bromide | 57 |
| NCC(Br)CCCl + C → CCN + ClCCCBr | exchange of groups with methane | 27 |
| NCC(Br)CCCl + Cl → NCC(Cl)CCCl + Br | exchange of bromine for chlorine | 8 |